Distorted molecules, calculated positions (Å) and forces (meV/Å, ±9). Atoms in the order of the SMILES, hydrogens last

C=Cc1ccc(P(C)(C)=O)o1

Energy above the relaxed shape: 1392 meV

atom	x (Å)	y (Å)	z (Å)	Fx (meV/Å)	Fy (meV/Å)	Fz (meV/Å)
C1	-1.572	0.923	-2.975	11	53	-35
C2	-1.909	-0.241	-2.411	-8	-67	44
C3	-1.344	-0.753	-1.184	5	39	-35
C4	-1.574	-1.904	-0.489	-46	-61	-7
C5	-0.721	-1.870	0.653	17	62	-27
C6	-0.030	-0.701	0.576	-28	167	-194
P7	1.209	-0.015	1.673	-3150	11030	-13976
C8	2.622	0.306	0.609	-129	129	-170
C9	0.575	1.610	2.103	-39	83	-235
O10	1.439	-0.802	2.676	3383	-11456	14646
O11	-0.400	-0.006	-0.546	-78	-70	-36
H12	-2.035	1.245	-3.895	-2	-3	2
H13	-0.831	1.569	-2.527	-2	-5	4
H14	-2.653	-0.879	-2.870	2	9	-4
H15	-2.270	-2.677	-0.767	8	14	2
H16	-0.615	-2.597	1.438	-20	-33	-1
H17	2.327	0.895	-0.258	77	-5	-20
H18	3.379	0.842	1.178	22	22	0
H19	3.033	-0.647	0.280	0	0	-11
H20	-0.311	1.485	2.721	-17	6	-1
H21	0.318	2.175	1.207	-24	59	47
H22	1.332	2.148	2.671	18	27	10

ClC/N=C\C=C\c1cccs1

Energy above the relaxed shape: 1052 meV

atom	x (Å)	y (Å)	z (Å)	Fx (meV/Å)	Fy (meV/Å)	Fz (meV/Å)
Cl1	0.321	0.487	3.901	871	41	-445
C2	-1.318	0.385	3.286	-2784	789	7896
N3	-1.836	1.485	2.625	577	559	-1971
C4	-1.447	1.471	1.404	-312	869	-967
C5	-0.589	0.508	0.734	2	37	14
C6	-0.298	0.653	-0.573	-11	40	-66
C7	0.537	-0.222	-1.361	13	-4	-10
C8	0.839	-0.079	-2.695	-2	-17	11
C9	1.684	-1.105	-3.187	-24	37	3
C10	2.011	-2.011	-2.218	-15	7	38
S11	1.300	-1.625	-0.711	16	-19	-12
H12	-1.581	-0.580	3.022	-36	-1758	-1416
H13	-1.953	0.460	4.419	1659	-544	-2919
H14	-1.806	2.290	0.783	15	-23	-98
H15	-0.173	-0.316	1.298	17	6	-57
H16	-0.713	1.501	-1.109	2	-16	9
H17	0.461	0.738	-3.292	1	3	0
H18	2.033	-1.169	-4.205	5	-1	-13
H19	2.634	-2.885	-2.310	4	-4	0

C[S@@](=O)[C@@H](C=O)/C=C\C#N

Energy above the relaxed shape: 1364 meV

atom	x (Å)	y (Å)	z (Å)	Fx (meV/Å)	Fy (meV/Å)	Fz (meV/Å)
C1	1.623	-0.649	1.144	-152	1443	4527
S2	0.356	-1.455	0.323	-2175	-1111	-10
O3	-0.338	-2.358	1.305	720	722	-666
C4	-0.789	0.041	0.110	-293	-1887	-1909
C5	-1.265	0.486	1.460	-849	-4322	-3550
O6	-0.769	1.394	1.941	2279	5498	3572
C7	-0.038	1.004	-0.753	-908	1828	7076
C8	-0.027	1.064	-2.002	902	-1612	-8655
C9	-0.605	-0.113	-2.816	179	1959	921
N10	-1.199	-0.910	-3.420	434	180	234
H11	2.345	-1.375	1.492	-43	-435	65
H12	2.158	0.036	0.565	551	1121	-1275
H13	1.233	-0.054	2.131	809	-1489	-2320
H14	-1.615	-0.469	-0.454	607	492	361
H15	-1.959	-0.183	1.923	-881	-451	586
H16	0.338	1.890	-0.198	77	-811	-308
H17	0.574	1.800	-2.654	-1260	-1124	1351

N#C/C=N\OC(=O)CC1CCC1

Energy above the relaxed shape: 9880 meV

atom	x (Å)	y (Å)	z (Å)	Fx (meV/Å)	Fy (meV/Å)	Fz (meV/Å)
N1	4.974	1.537	-1.054	-3589	-2599	-2472
C2	4.167	0.921	-1.720	4565	3518	2163
C3	3.494	0.217	-2.765	-6513	1428	10949
N4	2.368	-0.359	-2.356	1916	-750	-5852
O5	1.970	0.002	-1.232	-863	2723	4902
C6	0.563	-0.527	-0.861	6709	-1902	-3505
O7	0.226	-1.199	-1.736	-3956	-1250	-1530
C8	0.476	-0.535	0.500	-18384	16380	-13354
C9	-1.098	-0.506	0.715	1068	-6122	4813
C10	-2.224	0.245	0.171	584	3947	-4940
C11	-2.941	0.312	1.547	40	-9823	-3333
C12	-1.652	-0.115	2.213	1656	3665	-1717
H13	3.964	0.002	-3.511	4597	-2683	-8643
H14	0.617	0.702	0.842	167	-2631	-1274
H15	0.935	-0.805	1.092	14310	-10061	17258
H16	-1.311	-1.729	0.658	-138	2892	32
H17	-1.774	1.416	-0.066	-1260	-2816	547
H18	-2.570	-0.146	-0.984	209	1148	3526
H19	-3.769	-0.843	1.530	2102	3609	220
H20	-3.459	1.096	1.756	-3114	4654	1581
H21	-1.647	-0.881	2.920	-29	-887	1261
H22	-1.229	0.928	2.612	-77	-2439	-632

C=C[C@@H](OC(=O)C[SiH3])OC(F)(F)F

Energy above the relaxed shape: 7067 meV

atom	x (Å)	y (Å)	z (Å)	Fx (meV/Å)	Fy (meV/Å)	Fz (meV/Å)
C1	2.310	-0.686	-1.271	-589	1302	1560
C2	1.498	-1.607	-0.642	16011	-2813	-8944
C3	0.389	-1.338	-0.136	-10760	3466	2115
O4	-0.099	-0.042	-0.353	-603	-469	3094
C5	-0.703	0.532	0.905	3911	-2958	-141
O6	-0.529	0.215	2.042	-212	-2249	-352
C7	-1.008	1.785	0.588	-2745	9686	-2567
Si8	0.357	3.219	0.389	-732	-1931	5487
O9	-0.522	-2.207	-0.742	-4954	-3444	-575
C10	-1.594	-2.625	-0.034	-4733	571	-1731
F11	-1.354	-3.334	1.162	-872	2227	-3589
F12	-2.639	-3.396	-0.990	4200	1330	2992
F13	-2.647	-1.490	0.169	3628	-2707	626
H14	3.329	-0.851	-1.582	-143	-875	-345
H15	2.133	0.427	-1.269	-392	-1372	158
H16	1.958	-2.692	-0.939	-1815	2341	1685
H17	0.305	-1.695	0.780	83	-172	5314
H18	-1.646	2.365	1.298	429	-1001	7
H19	-1.456	2.090	-0.369	-299	-1262	-209
H20	1.036	3.266	1.834	-609	-130	-1433
H21	1.374	3.071	-0.452	2531	-869	-2695
H22	-0.083	4.537	0.264	-1339	1327	-455

ClCC/N=C/c1ccco1

Energy above the relaxed shape: 499 meV

atom	x (Å)	y (Å)	z (Å)	Fx (meV/Å)	Fy (meV/Å)	Fz (meV/Å)
Cl1	-1.756	-2.881	-0.469	-5	-6	-34
C2	-2.733	-1.467	-0.950	3	-73	235
C3	-2.419	-0.267	-0.081	-249	-657	2910
N4	-1.085	0.219	-0.354	-295	-180	283
C5	-0.233	0.094	0.583	123	45	-11
C6	1.141	0.517	0.415	4	-12	23
C7	1.838	1.075	-0.614	13	3	-30
C8	3.171	1.250	-0.142	-13	6	0
C9	3.183	0.787	1.135	-6	-10	21
O10	1.958	0.336	1.495	-13	7	-26
H11	-2.502	-1.260	-1.990	13	28	20
H12	-3.775	-1.756	-0.849	9	16	-2
H13	-3.128	0.520	-0.346	-20	-28	203
H14	-2.596	-0.579	1.184	460	851	-3564
H15	-0.483	-0.334	1.559	-41	10	-24
H16	1.433	1.320	-1.579	6	-1	6
H17	4.008	1.663	-0.675	7	4	-9
H18	3.948	0.713	1.884	6	1	-1

C=C/C=C/[C@@H](C=O)CCO

Energy above the relaxed shape: 2033 meV

atom	x (Å)	y (Å)	z (Å)	Fx (meV/Å)	Fy (meV/Å)	Fz (meV/Å)
C1	4.167	1.241	-0.392	-2316	744	-1038
C2	3.202	0.293	-0.409	-1510	1799	1876
C3	1.717	0.662	-0.217	1601	-2199	-1530
C4	0.854	-0.399	-0.147	-2451	2974	-236
C5	-0.754	-0.079	-0.195	3392	1286	439
C6	-1.216	-0.611	-1.487	1262	3644	-1466
O7	-1.935	-1.527	-1.602	-1764	-2816	-589
C8	-1.440	-0.642	0.982	5026	-4474	1927
C9	-2.647	-0.045	1.323	-7404	-2642	618
O10	-3.631	0.093	0.213	972	-2917	-1250
H11	5.177	0.956	-0.455	1096	64	19
H12	3.826	2.315	-0.545	853	-1412	443
H13	3.409	-0.748	-0.226	239	-224	-337
H14	1.429	1.719	-0.396	-4	-959	432
H15	1.108	-1.443	-0.097	383	-78	32
H16	-0.832	1.046	-0.167	78	-1036	-371
H17	-0.889	0.027	-2.405	-163	-986	1020
H18	-0.671	-0.575	1.902	-1738	136	-1700
H19	-1.479	-1.798	0.858	-351	1822	70
H20	-3.317	-0.607	2.137	2024	947	-1230
H21	-2.610	0.913	1.599	713	3657	1381
H22	-3.646	-0.820	-0.288	63	2669	1490

C=C(C)CC(=O)C(=O)CN(C)C

Energy above the relaxed shape: 9491 meV

atom	x (Å)	y (Å)	z (Å)	Fx (meV/Å)	Fy (meV/Å)	Fz (meV/Å)
C1	1.097	-2.814	-0.535	6779	9209	6336
C2	0.970	-2.486	0.892	673	-3395	-9554
C3	0.146	-3.353	1.694	-6053	7763	-3674
C4	1.758	-1.403	1.351	6791	-2377	1722
C5	0.990	-0.323	1.455	-9256	9566	457
O6	0.196	0.040	2.372	2529	-1713	-1101
C7	0.633	0.758	0.132	9331	-4532	-2268
O8	1.572	0.691	-0.791	-4185	474	3337
C9	-0.413	1.660	0.142	-4569	-104	-1127
N10	-0.508	2.523	-1.197	3620	-8190	1667
C11	-0.878	1.559	-2.378	-4743	6501	6089
C12	-1.496	3.293	-0.920	-9262	7320	2933
H13	1.806	-2.203	-1.338	-1666	-1207	2724
H14	0.583	-3.396	-1.014	-5780	-6831	-4356
H15	-0.475	-2.534	2.286	142	-2017	-955
H16	0.648	-3.717	2.352	5836	-4816	7682
H17	-0.384	-4.039	1.129	-1269	-1055	-845
H18	2.698	-1.075	0.668	-1962	-1298	1627
H19	1.945	-1.686	2.446	886	612	-1210
H20	-1.465	0.813	0.495	2313	2226	-1685
H21	-0.574	2.236	1.039	626	549	105
H22	-1.798	1.094	-2.297	-2196	-564	819
H23	-0.907	2.239	-3.070	-296	3313	-4533
H24	-0.260	0.922	-2.538	7963	-7206	-1539
H25	-1.403	4.078	0.011	433	-2146	-1839
H26	-2.702	2.785	-0.603	3074	836	-938
H27	-1.763	4.047	-1.709	239	-919	124